Computed tautomeric equilibria (gas phase, 298.15 K, from a machine-learned potential, ±0.4 kcal/mol):

tautomer A	tautomer B	ΔH (A to B) (kcal/mol)	ΔG (A to B) (kcal/mol)
N=C(O)C=CC#CO	NC(=O)C=CC=C=O	-43.9	-43.8
N=C(O)C=CC=C=O	NC(=O)C=CC=C=O	-11.8	-12.6
NC(=O)C=CC#CO	NC(=O)C=CC=C=O	-32.9	-31.6
OC#CC=CBr	O=C=CC=CBr	-32.0	-31.1
O=C(O)C=CC#CO	O=C=CC=CC(=O)O	-33.7	-32.0
OC#CC=CC(F)(F)F	O=C=CC=CC(F)(F)F	-32.1	-31.0
OC#CC=CC(F)F	O=C=CC=CC(F)F	-31.9	-30.9